# Bond dissociation enthalpies, calculated (gas phase, 298.15 K, ±0.02 eV)

## CC(CCN)C(F)(F)F

bond	radicals formed	bond dissociation enthalpy (eV)
C-C	methyl radical, [CH3] + NCC[CH]C(F)(F)F	3.942
C-C	C[CH]C(F)(F)F + [CH2]CN	3.937
C-C	[CH2]C(C)C(F)(F)F + [CH2]N	3.612
C-N	[CH2]CC(C)C(F)(F)F + amino radical, [NH2]	3.727
C-C	C[CH]CCN + F[C](F)F	4.353
C-F	CC(CCN)[C](F)F + fluorine atom, [F]	5.557
C-H	[CH2]C(CCN)C(F)(F)F + hydrogen atom, [H]	4.444
C-H	C[C](CCN)C(F)(F)F + hydrogen atom, [H]	4.289
C-H	CC([CH]CN)C(F)(F)F + hydrogen atom, [H]	4.337
C-H	CC(C[CH]N)C(F)(F)F + hydrogen atom, [H]	3.982
N-H	CC(CC[NH])C(F)(F)F + hydrogen atom, [H]	4.333

## CS(=O)C1=CC1C=O

bond	radicals formed	bond dissociation enthalpy (eV)
C-S	methyl radical, [CH3] + O=CC1C=C1[S]=O	2.210
C-S	C[S]=O + O=CC1[C]=C1	2.648
C-C	CS(=O)C1=C[CH]1 + formyl radical, [CH]=O	3.468
C-H	[CH2]S(=O)C1=CC1C=O + hydrogen atom, [H]	4.449
C-H	CS(=O)C1=[C]C1C=O + hydrogen atom, [H]	4.807
C-H	CS(=O)C1=C[C]1C=O + hydrogen atom, [H]	3.958
C-H	CS(=O)C1=CC1[C]=O + hydrogen atom, [H]	3.916

## (2-oxopropyl)cyclopropane, CC(=O)CC1CC1

bond	radicals formed	bond dissociation enthalpy (eV)
C-C	methyl radical, [CH3] + O=[C]CC1CC1	3.648
C-C	acetyl radical, C[C]=O + [CH2]C1CC1	3.481
C-C	[CH2]C(C)=O + [CH]1CC1	4.010
C-H	[CH2]C(=O)CC1CC1 + hydrogen atom, [H]	4.178
C-H	CC(=O)[CH]C1CC1 + hydrogen atom, [H]	3.819
C-H	CC(=O)C[C]1CC1 + hydrogen atom, [H]	4.617
C-H	CC(=O)CC1[CH]C1 + hydrogen atom, [H]	4.714

## CSCCC(C)Cl

bond	radicals formed	bond dissociation enthalpy (eV)
C-S	methyl radical, [CH3] + CC(Cl)CC[S]	3.173
C-S	C[S] + [CH2]CC(C)Cl	3.181
C-C	[CH2]SC + [CH2]C(C)Cl	3.560
C-C	[CH2]CSC + C[CH]Cl	3.801
C-C	CSCC[CH]Cl + methyl radical, [CH3]	3.872
C-Cl	C[CH]CCSC + chlorine atom, [Cl]	3.733
C-H	[CH2]SCCC(C)Cl + hydrogen atom, [H]	4.041
C-H	CS[CH]CC(C)Cl + hydrogen atom, [H]	4.024
C-H	CSC[CH]C(C)Cl + hydrogen atom, [H]	4.234
C-H	CSCC[C](C)Cl + hydrogen atom, [H]	4.195
C-H	[CH2]C(Cl)CCSC + hydrogen atom, [H]	4.440

## COC=[N+]=[N-]

bond	radicals formed	bond dissociation enthalpy (eV)
C-O	methyl radical, [CH3] + [N-]=[N+]=C[O]	1.426
C-O	methoxy radical, C[O] + [CH]=[N+]=[N-]	3.255
C-H	[CH2]OC=[N+]=[N-] + hydrogen atom, [H]	4.250
C-H	CO[C]=[N+]=[N-] + hydrogen atom, [H]	3.634

## CCCOCNC(C)=O

bond	radicals formed	bond dissociation enthalpy (eV)
C-C	methyl radical, [CH3] + [CH2]COCNC(C)=O	3.849
C-C	ethyl radical, [CH2]C + [CH2]OCNC(C)=O	3.756
C-O	[CH2]CC + CC(=O)NC[O]	3.698
C-O	CCC[O] + [CH2]NC(C)=O	3.520
C-N	[CH2]OCCC + CC([NH])=O	4.087
C-N	CCCOC[NH] + acetyl radical, C[C]=O	4.131
C-C	CCCOCN[C]=O + methyl radical, [CH3]	3.757
C-H	[CH2]CCOCNC(C)=O + hydrogen atom, [H]	4.337
C-H	C[CH]COCNC(C)=O + hydrogen atom, [H]	4.270
C-H	CC[CH]OCNC(C)=O + hydrogen atom, [H]	4.168
C-H	CCCO[CH]NC(C)=O + hydrogen atom, [H]	4.036
N-H	CCCOC[N]C(C)=O + hydrogen atom, [H]	4.641
C-H	[CH2]C(=O)NCOCCC + hydrogen atom, [H]	4.275

## CC(=O)OC(CF)=NO

bond	radicals formed	bond dissociation enthalpy (eV)
C-C	methyl radical, [CH3] + O=[C]OC(CF)=NO	4.206
C-O	acetyl radical, C[C]=O + [O]C(CF)=NO	2.904
C-O	CC([O])=O + ON=[C]CF	4.111
C-C	CC(=O)O[C]=NO + [CH2]F	4.380
C-F	[CH2]C(=NO)OC(C)=O + fluorine atom, [F]	4.206
N-O	CC(=O)OC(=[N])CF + hydroxyl radical, [OH]	2.842
C-H	[CH2]C(=O)OC(CF)=NO + hydrogen atom, [H]	4.284
C-H	CC(=O)OC([CH]F)=NO + hydrogen atom, [H]	3.856
O-H	CC(=O)OC(CF)=N[O] + hydrogen atom, [H]	3.787

## C1CCC2NSCC2C1

bond	radicals formed	bond dissociation enthalpy (eV)
C-H	[CH]1CCC2NSCC2C1 + hydrogen atom, [H]	4.295
C-H	[CH]1CCC2CSNC2C1 + hydrogen atom, [H]	4.283
C-H	[CH]1CCCC2CSNC12 + hydrogen atom, [H]	4.337
C-H	C1CCC2CSN[C]2C1 + hydrogen atom, [H]	4.073
N-H	C1CCC2[N]SCC2C1 + hydrogen atom, [H]	3.396
C-H	[CH]1SNC2CCCCC12 + hydrogen atom, [H]	4.003
C-H	C1CCC2NSC[C]2C1 + hydrogen atom, [H]	4.175
C-H	[CH]1CCCC2NSCC12 + hydrogen atom, [H]	4.294